Conformers (calculated, isolated molecules, atoms numbered as in the SMILES, hydrogens last, machine-learned potential, ±0.1 kcal/mol)

N#CC[C@@H](CO)OC(F)(F)F

{"conformer": "1", "shape": "C2-C3-C4-C5 67°; C3-C4-C5-O6 58°; C4-C5-O6-H17 67°; C3-C4-O7-C8 104°; C4-O7-C8-F9 -178°", "energy_above_the_lowest_kcal_per_mol": 0.00}
{"conformer": "2", "shape": "C2-C3-C4-C5 -56°; C3-C4-C5-O6 -58°; C4-C5-O6-H17 171°; C3-C4-O7-C8 102°; C4-O7-C8-F9 -178°", "energy_above_the_lowest_kcal_per_mol": 0.87}
{"conformer": "3", "shape": "C2-C3-C4-C5 60°; C3-C4-C5-O6 50°; C4-C5-O6-H17 -179°; C3-C4-O7-C8 129°; C4-O7-C8-F9 178°", "energy_above_the_lowest_kcal_per_mol": 1.31}
{"conformer": "4", "shape": "C2-C3-C4-C5 176°; C3-C4-C5-O6 58°; C4-C5-O6-H17 75°; C3-C4-O7-C8 175°; C4-O7-C8-F9 79°", "energy_above_the_lowest_kcal_per_mol": 1.49}

N#CC[C@@H](F)CO

{"conformer": "1", "shape": "C2-C3-C4-F5 173°; C3-C4-C6-O7 -56°; C4-C6-O7-H13 -66°", "energy_above_the_lowest_kcal_per_mol": 0.00}
{"conformer": "2", "shape": "C2-C3-C4-F5 62°; C3-C4-C6-O7 -55°; C4-C6-O7-H13 -66°", "energy_above_the_lowest_kcal_per_mol": 0.75}
{"conformer": "3", "shape": "C2-C3-C4-F5 175°; C3-C4-C6-O7 180°; C4-C6-O7-H13 61°", "energy_above_the_lowest_kcal_per_mol": 0.79}
{"conformer": "4", "shape": "C2-C3-C4-F5 -67°; C3-C4-C6-O7 176°; C4-C6-O7-H13 65°", "energy_above_the_lowest_kcal_per_mol": 1.10}
{"conformer": "5", "shape": "C2-C3-C4-F5 176°; C3-C4-C6-O7 -49°; C4-C6-O7-H13 -178°", "energy_above_the_lowest_kcal_per_mol": 1.30}

N#CCC[C@@H](CN)CO

{"conformer": "1", "shape": "C2-C3-C4-C5 56°; C3-C4-C5-C6 52°; C4-C5-C6-N7 44°; C5-C6-N7-H17 62°; C4-C5-C8-O9 -66°; hydrogen bond N7-H···O9 2.23 Å", "energy_above_the_lowest_kcal_per_mol": 0.00}
{"conformer": "2", "shape": "C2-C3-C4-C5 -179°; C3-C4-C5-C6 163°; C4-C5-C6-N7 164°; C5-C6-N7-H17 -179°; C4-C5-C8-O9 -75°; hydrogen bond O9-H···N7 2.28 Å", "energy_above_the_lowest_kcal_per_mol": 0.94}
{"conformer": "3", "shape": "C2-C3-C4-C5 173°; C3-C4-C5-C6 53°; C4-C5-C6-N7 44°; C5-C6-N7-H17 62°; C4-C5-C8-O9 -66°; hydrogen bond N7-H···O9 2.22 Å", "energy_above_the_lowest_kcal_per_mol": 1.32}
{"conformer": "4", "shape": "C2-C3-C4-C5 -55°; C3-C4-C5-C6 -177°; C4-C5-C6-N7 -173°; C5-C6-N7-H17 53°; C4-C5-C8-O9 -55°", "energy_above_the_lowest_kcal_per_mol": 1.45}
{"conformer": "5", "shape": "C2-C3-C4-C5 52°; C3-C4-C5-C6 72°; C4-C5-C6-N7 -66°; C5-C6-N7-H17 -63°; C4-C5-C8-O9 59°", "energy_above_the_lowest_kcal_per_mol": 1.57}

N#CCC[C@@H](CO)B(O)O

{"conformer": "1", "shape": "C2-C3-C4-C5 -178°; C3-C4-C5-C6 161°; C4-C5-C6-O7 -175°; C5-C6-O7-H18 -180°; C4-C5-B8-O9 -159°; hydrogen bond O9-H···O7 1.89 Å", "energy_above_the_lowest_kcal_per_mol": 0.00}
{"conformer": "2", "shape": "C2-C3-C4-C5 -178°; C3-C4-C5-C6 170°; C4-C5-C6-O7 61°; C5-C6-O7-H18 65°; C4-C5-B8-O9 169°", "energy_above_the_lowest_kcal_per_mol": 5.14}
{"conformer": "3", "shape": "C2-C3-C4-C5 69°; C3-C4-C5-C6 174°; C4-C5-C6-O7 -60°; C5-C6-O7-H18 179°; C4-C5-B8-O9 115°", "energy_above_the_lowest_kcal_per_mol": 5.27}

N#CCC[C@@H](CO)CCl

{"conformer": "1", "shape": "C2-C3-C4-C5 56°; C3-C4-C5-C6 52°; C4-C5-C6-O7 52°; C5-C6-O7-H17 166°; C4-C5-C8-Cl9 172°", "energy_above_the_lowest_kcal_per_mol": 0.00}
{"conformer": "2", "shape": "C2-C3-C4-C5 54°; C3-C4-C5-C6 53°; C4-C5-C6-O7 54°; C5-C6-O7-H17 175°; C4-C5-C8-Cl9 63°", "energy_above_the_lowest_kcal_per_mol": 0.60}
{"conformer": "3", "shape": "C2-C3-C4-C5 -173°; C3-C4-C5-C6 -179°; C4-C5-C6-O7 -174°; C5-C6-O7-H17 -172°; C4-C5-C8-Cl9 -55°", "energy_above_the_lowest_kcal_per_mol": 0.69}
{"conformer": "4", "shape": "C2-C3-C4-C5 52°; C3-C4-C5-C6 62°; C4-C5-C6-O7 -67°; C5-C6-O7-H17 -61°; C4-C5-C8-Cl9 -65°", "energy_above_the_lowest_kcal_per_mol": 0.76}
{"conformer": "5", "shape": "C2-C3-C4-C5 59°; C3-C4-C5-C6 69°; C4-C5-C6-O7 -177°; C5-C6-O7-H17 -176°; C4-C5-C8-Cl9 -60°", "energy_above_the_lowest_kcal_per_mol": 1.02}

N#Cc1ccc([C@@H](CO)CCCl)cc1

{"conformer": "1", "shape": "C5-C6-C7-C8 -62°; C6-C7-C8-O9 -61°; C7-C8-O9-H20 62°; C6-C7-C10-C11 57°; C7-C10-C11-Cl12 62°", "energy_above_the_lowest_kcal_per_mol": 0.00}
{"conformer": "2", "shape": "C5-C6-C7-C8 118°; C6-C7-C8-O9 -175°; C7-C8-O9-H20 177°; C6-C7-C10-C11 56°; C7-C10-C11-Cl12 61°", "energy_above_the_lowest_kcal_per_mol": 0.53}
{"conformer": "3", "shape": "C5-C6-C7-C8 125°; C6-C7-C8-O9 76°; C7-C8-O9-H20 -176°; C6-C7-C10-C11 -180°; C7-C10-C11-Cl12 -59°", "energy_above_the_lowest_kcal_per_mol": 0.64}
{"conformer": "4", "shape": "C5-C6-C7-C8 -57°; C6-C7-C8-O9 -56°; C7-C8-O9-H20 -64°; C6-C7-C10-C11 59°; C7-C10-C11-Cl12 63°", "energy_above_the_lowest_kcal_per_mol": 1.02}
{"conformer": "5", "shape": "C5-C6-C7-C8 -61°; C6-C7-C8-O9 -171°; C7-C8-O9-H20 -76°; C6-C7-C10-C11 57°; C7-C10-C11-Cl12 62°", "energy_above_the_lowest_kcal_per_mol": 1.32}